**Enthalpies of homolysis of FC(F)CC(F)C1CO1, calculated (gas phase, 298.15 K, from a machine-learned potential, ±2 kJ/mol)**

bond: radicals formed | enthalpy of homolysis (kJ/mol)
C-F: fluorine atom, [F] + F[CH]CC(F)C1CO1 | 507.2
C-F: FC(F)C[CH]C1CO1 + fluorine atom, [F] | 461.9
C-H: FC(F)CC(F)C1[CH]O1 + hydrogen atom, [H] | 437.6
C-H: FC(F)[CH]C(F)C1CO1 + hydrogen atom, [H] | 435.3
C-H: FC(F)CC(F)[C]1CO1 + hydrogen atom, [H] | 430.8
C-H: F[C](F)CC(F)C1CO1 + hydrogen atom, [H] | 427.6
C-H: F[C](CC(F)F)C1CO1 + hydrogen atom, [H] | 409.3
C-C: F[CH]CC(F)F + [CH]1CO1 | 405.3
C-C: F[CH]F + [CH2]C(F)C1CO1 | 403.7
C-C: [CH2]C(F)F + F[CH]C1CO1 | 385.3